Enthalpies of isomers of C6H11NO, computed (gas phase, 298.15 K, ±0.18 kcal/mol):

isomer                  relative enthalpy (kcal/mol)
C1CN[C@@H]2CO[C@@H]2C1  0.0
C1CN[C@@H]2CO[C@H]2C1   10.9